Enthalpies of homolysis (calculated, gas phase, 298.15 K, some bonds left out, from a machine-learned potential, ±0.02 eV):

C[Si](C)(C)C(c1ccccc1)[N+](=O)[O-]:

bond: radicals formed | enthalpy of homolysis (eV)
C-H: C[Si](C)(C)C(c1cc[c]cc1)[N+](=O)[O-] + hydrogen atom ([H]) | 4.906
C-H: C[Si](C)(C)C(c1[c]cccc1)[N+](=O)[O-] + hydrogen atom ([H]) | 4.899
C-H: C[Si](C)(C)C(c1c[c]ccc1)[N+](=O)[O-] + hydrogen atom ([H]) | 4.890
C-H: [CH2][Si](C)(C)C(c1ccccc1)[N+](=O)[O-] + hydrogen atom ([H]) | 4.398
C-C: C[Si](C)(C)[CH][N+](=O)[O-] + phenyl radical ([c]1ccccc1) | 4.289
C-Si: methyl radical ([CH3]) + C[Si](C)C(c1ccccc1)[N+](=O)[O-] | 4.067
C-H: C[Si](C)(C)[C](c1ccccc1)[N+](=O)[O-] + hydrogen atom ([H]) | 3.865
C-Si: C[Si](C)C + O=[N+]([O-])[CH]c1ccccc1 | 3.472
C-N: C[Si](C)(C)[CH]c1ccccc1 + O=[N+][O-] | 2.144

C=CC=C(C(=O)c1ccccc1)C1CCC1:

C-C: vinyl radical ([CH]=C) + [CH]=C(C(=O)c1ccccc1)C1CCC1 | 4.973
C-H: C=CC=C(C(=O)c1c[c]ccc1)C1CCC1 + hydrogen atom ([H]) | 4.894
C-H: C=CC=C(C(=O)c1cc[c]cc1)C1CCC1 + hydrogen atom ([H]) | 4.890
C-H: [CH]=CC=C(C(=O)c1ccccc1)C1CCC1 + hydrogen atom ([H]) | 4.880
C-H: C=CC=C(C(=O)c1[c]cccc1)C1CCC1 + hydrogen atom ([H]) | 4.863
C-H: C=CC=C(C(=O)c1ccccc1)C1[CH]CC1 + hydrogen atom ([H]) | 4.357
C-H: C=CC=C(C(=O)c1ccccc1)C1C[CH]C1 + hydrogen atom ([H]) | 4.354
C-H: C=C[C]=C(C(=O)c1ccccc1)C1CCC1 + hydrogen atom ([H]) | 4.317
C-C: C=CC=[C]C(=O)c1ccccc1 + [CH]1CCC1 | 4.312
C-H: C=[C]C=C(C(=O)c1ccccc1)C1CCC1 + hydrogen atom ([H]) | 4.199
C-C: C=CC=C([C]=O)C1CCC1 + phenyl radical ([c]1ccccc1) | 4.122
C-C: C=CC=[C]C1CCC1 + O=[C]c1ccccc1 | 3.986
C-H: C=CC=C([C]1CCC1)C(=O)c1ccccc1 + hydrogen atom ([H]) | 3.462

CC(=O)OC1CCCCN1:

C-O: acetyl radical (C[C]=O) + [O]C1CCCCN1 | 4.406
C-H: CC(=O)OC1[CH]CCCN1 + hydrogen atom ([H]) | 4.378
C-H: CC(=O)OC1CC[CH]CN1 + hydrogen atom ([H]) | 4.352
C-H: CC(=O)OC1C[CH]CCN1 + hydrogen atom ([H]) | 4.316
N-H: CC(=O)OC1CCCC[N]1 + hydrogen atom ([H]) | 4.296
C-H: [CH2]C(=O)OC1CCCCN1 + hydrogen atom ([H]) | 4.266
C-H: CC(=O)O[C]1CCCCN1 + hydrogen atom ([H]) | 4.169
C-H: CC(=O)OC1CCC[CH]N1 + hydrogen atom ([H]) | 4.016
C-C: methyl radical ([CH3]) + O=[C]OC1CCCCN1 | 3.997
C-O: CC([O])=O + [CH]1CCCCN1 | 3.872

C1=CC(C2CC2)CC1:

C-H: [C]1=CCCC1C1CC1 + hydrogen atom ([H]) | 4.941
C-H: [C]1=CC(C2CC2)CC1 + hydrogen atom ([H]) | 4.920
C-H: [CH]1CC1C1C=CCC1 + hydrogen atom ([H]) | 4.718
C-H: C1=CC([C]2CC2)CC1 + hydrogen atom ([H]) | 4.621
C-H: [CH]1CC=CC1C1CC1 + hydrogen atom ([H]) | 4.214
C-H: [CH]1C=CC(C2CC2)C1 + hydrogen atom ([H]) | 3.669
C-C: [CH]1C=CCC1 + [CH]1CC1 | 3.598
C-H: C1=C[C](C2CC2)CC1 + hydrogen atom ([H]) | 3.567

O=C(c1cnnnc1)C1CCCC1:

C-H: O=C(c1[c]nnnc1)C1CCCC1 + hydrogen atom ([H]) | 4.610
C-H: O=C(c1cnnnc1)C1C[CH]CC1 + hydrogen atom ([H]) | 4.210
C-H: O=C(c1cnnnc1)C1[CH]CCC1 + hydrogen atom ([H]) | 4.179
C-C: O=[C]C1CCCC1 + [c]1cnnnc1 | 4.096
C-H: O=C([C]1CCCC1)c1cnnnc1 + hydrogen atom ([H]) | 3.791
C-C: O=[C]c1cnnnc1 + [CH]1CCCC1 | 3.648

C=CC(O)SC=CC#CC:

C-C: [CH]=CSC(O)C=C + [C]#CC | 6.041
C-C: [C]#CC=CSC(O)C=C + methyl radical ([CH3]) | 5.188
C-H: [CH]=CC(O)SC=CC#CC + hydrogen atom ([H]) | 4.859
C-H: C=[C]C(O)SC=CC#CC + hydrogen atom ([H]) | 4.782
C-H: C=CC(O)S[C]=CC#CC + hydrogen atom ([H]) | 4.656
C-H: C=CC(O)SC=[C]C#CC + hydrogen atom ([H]) | 4.404
C-C: vinyl radical ([CH]=C) + CC#CC=CS[CH]O | 4.122
C-S: C=CC(O)[S] + [CH]=CC#CC | 3.914
C-H: [CH2]C#CC=CSC(O)C=C + hydrogen atom ([H]) | 3.776
C-H: C=C[C](O)SC=CC#CC + hydrogen atom ([H]) | 3.473
C-O: C=C[CH]SC=CC#CC + hydroxyl radical ([OH]) | 3.399
C-S: C=C[CH]O + CC#CC=C[S] | 2.085

CN(C)c1coc(N(C)C)n1:

C-H: CN(C)c1[c]oc(N(C)C)n1 + hydrogen atom ([H]) | 4.675
C-N: CN(C)c1co[c]n1 + C[N]C | 4.674
C-N: C[N]C + CN(C)c1n[c]co1 | 4.480
C-H: [CH2]N(C)c1nc(N(C)C)co1 + hydrogen atom ([H]) | 4.002
C-H: [CH2]N(C)c1coc(N(C)C)n1 + hydrogen atom ([H]) | 3.995
C-N: methyl radical ([CH3]) + C[N]c1coc(N(C)C)n1 | 2.877
C-N: C[N]c1nc(N(C)C)co1 + methyl radical ([CH3]) | 2.858

O=NOc1ccc(Cl)cc1:

C-H: O=NOc1c[c]c(Cl)cc1 + hydrogen atom ([H]) | 4.972
C-H: O=NOc1[c]cc(Cl)cc1 + hydrogen atom ([H]) | 4.954
C-Cl: O=NOc1cc[c]cc1 + chlorine atom ([Cl]) | 4.206
C-O: [O]N=O + Clc1cc[c]cc1 | 3.165
N-O: [N]=O + [O]c1ccc(Cl)cc1 | 0.813